**Computed enthalpies of isomers (gas phase, 298.15 K, from a machine-learned potential, ±0.2 kcal/mol)**

C11H13BO2

isomer: enthalpy above the lowest of these (kcal/mol)
- C=C(/C=C/Cc1ccccc1)B(O)O: 0.0
- C=C(/C=C\Cc1ccccc1)B(O)O: 3.0

C11H13ClN2O

- CN(C)/C=N/C(=O)Cc1ccc(Cl)cc1: 0.0
- CN(C)/C=N\C(=O)Cc1ccc(Cl)cc1: 4.7